Vibrations, computed (isolated molecules, harmonic)

C[S@@](=O)/C=C/C(=O)CC(F)(F)F, C6H7F3O2S

Harmonic vibrations (cm^-1): 23, 27, 55, 101, 111, 132, 192, 226, 235, 269, 317, 337, 378, 422, 499, 524, 542, 573, 635, 688, 719, 774, 839, 880, 898, 953, 961, 979, 991, 1070, 1130, 1173, 1188, 1236, 1292, 1301, 1331, 1335, 1372, 1454, 1471, 1474, 1644, 1752, 3046, 3084, 3155, 3160, 3164, 3181, 3186
Zero-point energy: 337.8 kJ/mol
Entropy at 298.15 K (vibrations below 60 cm^-1 counted as 60): 474.9 J/(mol K)
Rotational constants (GHz): 1.541, 0.368, 0.339

C[S@@](=O)/C=C\C(=O)CC(F)(F)F, C6H7F3O2S

Harmonic vibrations (cm^-1): 26, 28, 65, 115, 125, 143, 193, 205, 259, 305, 321, 342, 373, 410, 472, 538, 542, 587, 653, 670, 706, 748, 811, 865, 906, 958, 960, 977, 992, 1075, 1112, 1172, 1193, 1215, 1286, 1311, 1323, 1371, 1389, 1458, 1471, 1472, 1623, 1737, 3054, 3086, 3158, 3160, 3161, 3178, 3195
Zero-point energy: 337.9 kJ/mol
Entropy at 298.15 K (vibrations below 60 cm^-1 counted as 60): 469.8 J/(mol K)
Rotational constants (GHz): 2.284, 0.340, 0.330

O=C(CCO)/N=C/C1CCC1, C8H13NO2

Harmonic vibrations (cm^-1): 32, 37, 67, 89, 122, 160, 186, 236, 257, 313, 409, 496, 520, 550, 593, 623, 714, 776, 797, 843, 898, 907, 941, 958, 963, 981, 990, 1039, 1076, 1102, 1117, 1147, 1168, 1208, 1224, 1236, 1254, 1262, 1263, 1277, 1281, 1380, 1389, 1401, 1415, 1432, 1450, 1486, 1493, 1512, 1519, 1702, 1747, 3034, 3037, 3047, 3058, 3068, 3072, 3081, 3093, 3111, 3125, 3135, 3146, 3805
Zero-point energy: 537.4 kJ/mol
Entropy at 298.15 K (vibrations below 60 cm^-1 counted as 60): 449.4 J/(mol K)
Rotational constants (GHz): 3.782, 0.409, 0.391

CN(C)CC(=N)OCCc1ccccc1, C12H18N2O

Harmonic vibrations (cm^-1): 24, 27, 34, 66, 86, 117, 130, 171, 247, 258, 272, 301, 319, 356, 380, 398, 411, 414, 487, 508, 573, 614, 629, 687, 713, 763, 791, 837, 862, 885, 916, 923, 930, 989, 1004, 1005, 1018, 1028, 1050, 1051, 1071, 1073, 1088, 1112, 1124, 1134, 1172, 1183, 1198, 1212, 1232, 1250, 1300, 1316, 1319, 1332, 1341, 1356, 1364, 1410, 1445, 1451, 1469, 1488, 1488, 1494, 1495, 1505, 1506, 1511, 1520, 1533, 1632, 1654, 1717, 2951, 2955, 2968, 3056, 3073, 3075, 3081, 3086, 3111, 3128, 3133, 3137, 3169, 3171, 3185, 3194, 3207, 3479
Zero-point energy: 753.2 kJ/mol
Entropy at 298.15 K (vibrations below 60 cm^-1 counted as 60): 516.2 J/(mol K)
Rotational constants (GHz): 2.108, 0.198, 0.192